**Bond dissociation enthalpies of CSC(C)Cl, computed (gas phase, 298.15 K, from a machine-learned potential, ±0.4 kcal/mol)**

bond: radicals formed | bond dissociation enthalpy (kcal/mol)
C-S: C[S] + C[CH]Cl | 70.4
C-S: methyl radical, [CH3] + CC([S])Cl | 76.2
C-Cl: C[CH]SC + chlorine atom, [Cl] | 78.1
C-C: CS[CH]Cl + methyl radical, [CH3] | 83.9
C-H: CS[C](C)Cl + hydrogen atom, [H] | 91.8
C-H: [CH2]SC(C)Cl + hydrogen atom, [H] | 95.2
C-H: [CH2]C(Cl)SC + hydrogen atom, [H] | 102.0